Calculated tautomeric equilibria (isolated molecules, 298.15 K, from a machine-learned potential, ±0.6 kcal/mol)

| tautomer A | tautomer B | ΔH (A to B) (kcal/mol) | ΔG (A to B) (kcal/mol) | B at equilibrium (%) |
| --- | --- | --- | --- | --- |
| CC(=O)OC1CC(N)=C(O)O1 | CC(=O)OC1CC(N)C(=O)O1 | -23.7 | -22.7 | >99 |
| C=C(O)OC1C=C(N)C(O)O1 | CC(=O)OC1CC(N)C(=O)O1 | -43.0 | -43.8 | >99 |
| CC(=O)OC1CC(=N)C(O)O1 | CC(=O)OC1CC(N)C(=O)O1 | -19.6 | -19.5 | >99 |
| C=C(O)OC1CC(N)=C(O)O1 | CC(=O)OC1CC(N)C(=O)O1 | -49.0 | -49.0 | >99 |
| C=C(O)OC1CC(OC(C)=O)C(=O)O1 | CC(=O)OC1CC(OC(C)=O)C(=O)O1 | -25.8 | -25.7 | >99 |
| C=C(O)OC1CC(OC(C)=O)OC1=O | CC(=O)OC1CC(OC(C)=O)C(=O)O1 | -25.2 | -25.6 | >99 |
| C=C(O)OC1=C(O)OC(OC(=C)O)C1 | CC(=O)OC1CC(OC(C)=O)C(=O)O1 | -78.0 | -78.2 | >99 |
| C=C(O)OC1=C(O)OC(OC(C)=O)C1 | CC(=O)OC1CC(OC(C)=O)C(=O)O1 | -53.3 | -52.8 | >99 |
| C=C(O)OC1CC(S(C)(=O)=O)C(=O)O1 | CC(=O)OC1CC(S(C)(=O)=O)C(=O)O1 | -25.5 | -25.7 | >99 |
| CC(=O)OC1CC(S(C)(=O)=O)=C(O)O1 | CC(=O)OC1CC(S(C)(=O)=O)C(=O)O1 | -15.1 | -14.9 | >99 |
| C=C(O)OC1CC(S(C)(=O)=O)=C(O)O1 | CC(=O)OC1CC(S(C)(=O)=O)C(=O)O1 | -39.7 | -40.1 | >99 |
| C=C(O)OC1=C(O)OC(S(C)(=O)=O)C1 | CC(=O)OC1CC(S(C)(=O)=O)OC1=O | -55.4 | -54.9 | >99 |
| CC(=O)OC1=C(O)OC(S(C)(=O)=O)C1 | CC(=O)OC1CC(S(C)(=O)=O)OC1=O | -24.6 | -24.3 | >99 |
| C=C(O)OC1CC(S(C)(=O)=O)OC1=O | CC(=O)OC1CC(S(C)(=O)=O)OC1=O | -25.8 | -26.6 | >99 |